## Isomers (computed, isolated molecules, 298.15 K)

### C6H11NO4 (±2 kJ/mol)

| isomer | ΔH relative to the lowest isomer listed (kJ/mol) |
| --- | --- |
| COC(=O)[C@@H]1CN(O)CCO1 | 220 |
| COC(=O)N1CCO[C@@H](O)C1 | 30 |
| COCOC(=O)[C@@H](N)C(C)=O | 69 |
| CC(=O)[C@@H](N)C(=O)OCCO | 39 |
| O=C(O)[C@@H]1CN(CO)CCO1 | 56 |
| COC(=O)COC(=O)[C@@H](C)N | 0 |
| CO[C@@H]1CN(C(=O)O)CCO1 | 27 |
| O=C(O)N1CCO[C@@H](CO)C1 | 4 |

### C7H10ClF3N2O5S2 (±1.3 kJ/mol)

| isomer | ΔH relative to the lowest isomer listed (kJ/mol) |
| --- | --- |
| C[C@@]1(Cl)[C@@H](C(N)=O)S[C@H](O)[C@]1(OC(F)(F)F)S(N)(=O)=O | 0 |
| C[C@@]1(Cl)[C@@H](C(N)=O)S[C@@H](O)[C@@]1(OC(F)(F)F)S(N)(=O)=O | 5 |
| C[C@@]1(Cl)[C@@H](C(N)=O)S[C@@H](O)[C@]1(OC(F)(F)F)S(N)(=O)=O | 2 |
| C[C@@]1(Cl)[C@@H](C(N)=O)S[C@H](O)[C@@]1(OC(F)(F)F)S(N)(=O)=O | 9 |

### C13H16OS (±1 kJ/mol)

| isomer | ΔH relative to the lowest isomer listed (kJ/mol) |
| --- | --- |
| C=CO[C@@H](/C=C\C1CCC1)c1cccs1 | 4 |
| C=CO[C@@H](/C=C/C1CCC1)c1cccs1 | 0 |

### C7H13NO (±0.8 kJ/mol)

| isomer | ΔH relative to the lowest isomer listed (kJ/mol) |
| --- | --- |
| C=CCN/C=C\COC | 0 |
| C=CCN/C=C/COC | 1 |

### C8H14N2O2S (±1 kJ/mol)

| isomer | ΔH relative to the lowest isomer listed (kJ/mol) |
| --- | --- |
| O=C(O)NN/C=C\[C@@H]1CCCCS1 | 0 |
| O=C(O)NN/C=C/[C@@H]1CCCCS1 | 5 |

### C13H18ClN5O2S2 (±1.4 kJ/mol)

| isomer | ΔH relative to the lowest isomer listed (kJ/mol) |
| --- | --- |
| CN[C@@H](CO)Nc1nc(Cl)c([C@H](CCO)Sc2cncnc2)s1 | 11 |
| CN[C@@H](CO)Nc1nc(Cl)c([C@@H](CCO)Sc2cncnc2)s1 | 0 |

### C11H17ClO (±1 kJ/mol)

| isomer | ΔH relative to the lowest isomer listed (kJ/mol) |
| --- | --- |
| C#C[C@@H]1CCC[C@H](CCO)[C@@H](Cl)C1 | 3 |
| C#C[C@@H]1CCC[C@H](CCO)[C@H](Cl)C1 | 9 |
| C#C[C@@H]1CCC[C@@H](CCO)[C@@H](Cl)C1 | 0 |
| C#C[C@@H]1CCC[C@@H](CCO)[C@H](Cl)C1 | 4 |

### C16H14N4OS (±4 kJ/mol)

| isomer | ΔH relative to the lowest isomer listed (kJ/mol) |
| --- | --- |
| C#Cc1cc(C=O)c(CC[C@@H](C)c2ncns2)c2c[nH]nc12 | 252 |
| O=C(N[C@@H]1CNc2ccsc2C1)c1cc2cccnc2cn1 | 0 |